# Calculated bond dissociation enthalpy by substituent (isolated molecules, 298.15 K, ±0.5 kcal/mol)

substituent: molecule | product | bond dissociation enthalpy (kcal/mol)
cyanomethyl: CC(=O)NCC(O)CC#N | CC(=O)NCC([O])CC#N + [H] | 109.8
hydroxymethyl: CC(=O)NCC(O)CO | CC(=O)NCC([O])CO + [H] | 108.8
amino: CC(=O)NCC(N)O | CC(=O)NCC(N)[O] + [H] | 109.0
trimethylsilyl: CC(=O)NCC(O)[Si](C)(C)C | CC(=O)NCC([O])[Si](C)(C)C + [H] | 94.0
chloromethyl: CC(=O)NCC(O)CCl | CC(=O)NCC([O])CCl + [H] | 109.7
H: CC(=O)NCCO | CC(=O)NCC[O] + [H] | 105.9
propargyl: C#CCC(O)CNC(C)=O | C#CCC([O])CNC(C)=O + [H] | 108.4
hydroxy: CC(=O)NCC(O)O | CC(=O)NCC([O])O + [H] | 107.1

2-oxopropyl: CSSCCC(C)=O | C[S] + CC(=O)CC[S] | 66.2
vinyl: C=CCSSC | C=CC[S] + C[S] | 65.8
difluoromethyl: CSSCC(F)F | C[S] + FC(F)C[S] | 64.7
isopropyl: CSSCC(C)C | C[S] + CC(C)C[S] | 64.6
4-methoxyphenyl: COc1ccc(CSSC)cc1 | COc1ccc(C[S])cc1 + C[S] | 66.9
tert-butyl: CSSCC(C)(C)C | C[S] + CC(C)(C)C[S] | 63.6
dimethylphosphino: CSSCP(C)C | C[S] + CP(C)C[S] | 63.8
silyl: CSSC[SiH3] | C[S] + [SiH3]C[S] | 62.1
hydroxy: CSSCO | C[S] + OC[S] | 64.7
hydroxymethyl: CSSCCO | C[S] + OCC[S] | 64.8
oxiranyl: CSSCC1CO1 | C[S] + [S]CC1CO1 | 65.2
cyclobutyl: CSSCC1CCC1 | C[S] + [S]CC1CCC1 | 64.9
phenoxy: CSSCOc1ccccc1 | C[S] + [S]COc1ccccc1 | 65.4
cyclopropyl: CSSCC1CC1 | C[S] + [S]CC1CC1 | 64.9
amino: CSSCN | C[S] + NC[S] | 65.8
methoxy: COCSSC | COC[S] + C[S] | 64.9
propargyl: C#CCCSSC | C#CCC[S] + C[S] | 65.1
nitro: CSSC[N+](=O)[O-] | C[S] + O=[N+]([O-])C[S] | 66.0
2-thienyl: CSSCc1cccs1 | C[S] + [S]Cc1cccs1 | 67.8
methoxymethyl: COCCSSC | COCC[S] + C[S] | 64.6
carboxymethyl: CSSCCC(=O)O | C[S] + O=C(O)CC[S] | 65.1
methylsulfonyl: CSSCS(C)(=O)=O | C[S] + CS(=O)(=O)C[S] | 66.2
isopropenyl: C=C(C)CSSC | C=C(C)C[S] + C[S] | 65.9
carbamoyl: CSSCC(N)=O | C[S] + NC(=O)C[S] | 64.4
4-aminophenyl: CSSCc1ccc(N)cc1 | C[S] + Nc1ccc(C[S])cc1 | 66.7
methylthio: CSCSSC | CSC[S] + C[S] | 64.9
4-pyridyl: CSSCc1ccncc1 | C[S] + [S]Cc1ccncc1 | 67.1
H: dimethyl disulfide, CSSC | C[S] + C[S] | 63.5
4-cyanophenyl: CSSCc1ccc(C#N)cc1 | C[S] + N#Cc1ccc(C[S])cc1 | 67.2
cyanomethyl: CSSCCC#N | C[S] + N#CCC[S] | 65.6
chloromethyl: CSSCCCl | C[S] + [S]CCCl | 65.0
formyl: CSSCC=O | C[S] + O=CC[S] | 65.0
acetyl: CSSCC(C)=O | C[S] + CC(=O)C[S] | 65.3
trifluoromethoxy: CSSCOC(F)(F)F | C[S] + FC(F)(F)OC[S] | 65.2
trimethylsilyl: CSSC[Si](C)(C)C | C[S] + C[Si](C)(C)C[S] | 61.6
fluoromethyl: CSSCCF | C[S] + FCC[S] | 64.7
2-hydroxyethyl: CSSCCCO | C[S] + OCCC[S] | 64.8
dimethylamino: CSSCN(C)C | C[S] + CN(C)C[S] | 64.2
methyl: CCSSC | CC[S] + C[S] | 64.7
4-(trifluoromethyl)phenyl: CSSCc1ccc(C(F)(F)F)cc1 | C[S] + FC(F)(F)c1ccc(C[S])cc1 | 67.2

methyl: CCCCCCC(C)=O | CCCCC[CH]C(C)=O + [H] | 91.8
tert-butyl: CC(=O)CCCCCC(C)(C)C | CC(=O)[CH]CCCCC(C)(C)C + [H] | 91.7
vinyl: C=CCCCCCC(C)=O | C=CCCCC[CH]C(C)=O + [H] | 91.8
isopropyl: CC(=O)CCCCCC(C)C | CC(=O)[CH]CCCCC(C)C + [H] | 91.7
acetamido: CC(=O)CCCCCNC(C)=O | CC(=O)[CH]CCCCNC(C)=O + [H] | 91.7
cyclopropyl: CC(=O)CCCCCC1CC1 | CC(=O)[CH]CCCCC1CC1 + [H] | 91.8
acetoxy: CC(=O)CCCCCOC(C)=O | CC(=O)[CH]CCCCOC(C)=O + [H] | 91.8
cyano: CC(=O)CCCCCC#N | CC(=O)[CH]CCCCC#N + [H] | 91.7
amino: CC(=O)CCCCCN | CC(=O)[CH]CCCCN + [H] | 91.8
ethynyl: C#CCCCCCC(C)=O | C#CCCCC[CH]C(C)=O + [H] | 91.3
mercapto: CC(=O)CCCCCS | CC(=O)[CH]CCCCS + [H] | 92.0
phenyl: CC(=O)CCCCCc1ccccc1 | CC(=O)[CH]CCCCc1ccccc1 + [H] | 92.0
fluoro: CC(=O)CCCCCF | CC(=O)[CH]CCCCF + [H] | 92.0
carboxy: CC(=O)CCCCCC(=O)O | CC(=O)[CH]CCCCC(=O)O + [H] | 92.2
methoxycarbonyl: COC(=O)CCCCCC(C)=O | COC(=O)CCCC[CH]C(C)=O + [H] | 91.9
formyl: CC(=O)CCCCCC=O | CC(=O)[CH]CCCCC=O + [H] | 91.8
trifluoromethyl: CC(=O)CCCCCC(F)(F)F | CC(=O)[CH]CCCCC(F)(F)F + [H] | 92.1
methoxy: COCCCCCC(C)=O | COCCCC[CH]C(C)=O + [H] | 90.9
bromo: CC(=O)CCCCCBr | CC(=O)[CH]CCCCBr + [H] | 92.3
hydroxymethyl: CC(=O)CCCCCCO | CC(=O)[CH]CCCCCO + [H] | 91.9
methylthio: CSCCCCCC(C)=O | CSCCCC[CH]C(C)=O + [H] | 91.9
nitro: CC(=O)CCCCC[N+](=O)[O-] | CC(=O)[CH]CCCC[N+](=O)[O-] + [H] | 92.4
aminomethyl: CC(=O)CCCCCCN | CC(=O)[CH]CCCCCN + [H] | 91.7
ethyl: CCCCCCCC(C)=O | CCCCCC[CH]C(C)=O + [H] | 91.6
hydroxy: CC(=O)CCCCCO | CC(=O)[CH]CCCCO + [H] | 91.8
chloro: CC(=O)CCCCCCl | CC(=O)[CH]CCCCCl + [H] | 91.3
acetyl: CC(=O)CCCCCC(C)=O | CC(=O)[CH]CCCCC(C)=O + [H] | 91.6
carbamoyl: CC(=O)CCCCCC(N)=O | CC(=O)[CH]CCCCC(N)=O + [H] | 91.7
dimethylamino: CC(=O)CCCCCN(C)C | CC(=O)[CH]CCCCN(C)C + [H] | 92.2
H: CCCCCC(C)=O | CCCC[CH]C(C)=O + [H] | 91.8
methylsulfonyl: CC(=O)CCCCCS(C)(=O)=O | CC(=O)[CH]CCCCS(C)(=O)=O + [H] | 91.9
benzyl: CC(=O)CCCCCCc1ccccc1 | CC(=O)[CH]CCCCCc1ccccc1 + [H] | 91.5